**Torsional profiles of C=Cc1cccc(C#CC)c1 (calculated, gas phase, the rest relaxed at each angle, atoms numbered as in the SMILES, hydrogens last, machine-learned potential, ±0.1 kcal/mol)**

C1-C2-C3-C4 angle (degrees),energy (kcal/mol)
0,0.0
60,2.1
120,2.0
180,0.0
240,2.0
300,2.1